# Enthalpies of homolysis, computed (isolated molecules, 298.15 K, ±0.5 kcal/mol)

## CC(=O)NCC(C)(C)C

bond	radicals formed	enthalpy of homolysis (kcal/mol)
C-C	[CH2]NC(C)=O + C[C](C)C	81.4
C-C	[CH3] + CC(C)(C)CN[C]=O	88.1
C-C	C[C](C)CNC(C)=O + [CH3]	88.2
C-H	CC(=O)N[CH]C(C)(C)C + [H]	95.4
C-N	C[C]=O + CC(C)(C)C[NH]	96.1
C-N	CC([NH])=O + [CH2]C(C)(C)C	96.9
C-H	[CH2]C(=O)NCC(C)(C)C + [H]	98.5
C-H	[CH2]C(C)(C)CNC(C)=O + [H]	102.5
N-H	CC(=O)[N]CC(C)(C)C + [H]	106.8

## CCCC(=O)C(C)=O

bond	radicals formed	enthalpy of homolysis (kcal/mol)
C-C	CCC[C]=O + C[C]=O	73.5
C-C	[CH2]C + [CH2]C(=O)C(C)=O	82.1
C-C	[CH2]CC + CC(=O)[C]=O	84.3
C-C	CCCC(=O)[C]=O + [CH3]	84.7
C-C	[CH3] + [CH2]CC(=O)C(C)=O	89.5
C-H	CC[CH]C(=O)C(C)=O + [H]	90.0
C-H	[CH2]C(=O)C(=O)CCC + [H]	95.1
C-H	C[CH]CC(=O)C(C)=O + [H]	98.3
C-H	[CH2]CCC(=O)C(C)=O + [H]	101.5

## COc1cnc(C(C)(C)C)cn1

bond	radicals formed	enthalpy of homolysis (kcal/mol)
C-O	[CH3] + CC(C)(C)c1cnc([O])cn1	71.6
C-C	COc1cnc([C](C)C)cn1 + [CH3]	76.1
C-C	COc1cn[c]cn1 + C[C](C)C	98.2
C-H	[CH2]Oc1cnc(C(C)(C)C)cn1 + [H]	98.5
C-H	[CH2]C(C)(C)c1cnc(OC)cn1 + [H]	102.3
C-O	C[O] + CC(C)(C)c1cn[c]cn1	103.9
C-H	COc1[c]nc(C(C)(C)C)cn1 + [H]	106.7
C-H	COc1cnc(C(C)(C)C)[c]n1 + [H]	107.0